## Computed electron affinities of radicals (isolated molecules, 298.15 K, ±2 kJ/mol)

radical                   anion                      electron affinity (kJ/mol)
N#C[CH]c1cccnc1           N#C[CH-]c1cccnc1           212.1
N#C[CH]c1cccnc1C(F)F      N#C[CH-]c1cccnc1C(F)F      239.1
N#C[CH]c1ncccc1-c1ccccc1  N#C[CH-]c1ncccc1-c1ccccc1  216.1